# Computed proton affinities (isolated molecules, 298.15 K, machine-learned potential, ±0.6 kcal/mol)

## CC(=O)NC(=NC1CCOC1)c1nc([N+](=O)[O-])nc2snnc12

| ion formed | atom | proton affinity (kcal/mol) |
| --- | --- | --- |
| CC(=O)NC(=[NH+]C1CCOC1)c1nc([N+](=O)[O-])nc2snnc12 | N | 229.4 |
| CC(=O)NC(=NC1CCOC1)c1[nH+]c([N+](=O)[O-])nc2snnc12 | N | 215.4 |
| CC(=O)NC(=NC1CCOC1)c1nc([N+](=O)[O-])nc2sn[nH+]c12 | N | 213.0 |
| CC(=O)NC(=NC1CC[OH+]C1)c1nc([N+](=O)[O-])nc2snnc12 | O | 211.6 |
| CC(=O)NC(=NC1CCOC1)c1nc([N+](=O)[O-])nc2s[nH+]nc12 | N | 199.0 |

## CC(=O)NC(C(N)=O)(c1ccc(C=O)c(C(C)=O)c1)S(N)(=O)=O

| ion formed | atom | proton affinity (kcal/mol) |
| --- | --- | --- |
| CC(=O)NC(C(N)=O)(c1ccc(C=O)c(C(C)=[OH+])c1)S(N)(=O)=O | O | 216.1 |
| CC(=O)c1cc(C(NC(C)=[OH+])(C(N)=O)S(N)(=O)=O)ccc1C=O | O | 213.8 |

## CC(=O)NC(C)c1conn1

| ion formed | atom | proton affinity (kcal/mol) |
| --- | --- | --- |
| CC(=[OH+])NC(C)c1conn1 | O | 214.7 |
| CC(=O)NC(C)c1co[nH+]n1 | N | 193.9 |

## CC(=O)NC(F)(F)n1nc(C(F)=NO)c2c(C(=O)O)cccc21

| ion formed | atom | proton affinity (kcal/mol) |
| --- | --- | --- |
| CC(=O)NC(F)(F)n1nc(C(F)=[NH+]O)c2c(C(=O)O)cccc21 | N | 218.2 |
| CC(=O)NC(F)(F)n1[nH+]c(C(F)=NO)c2c(C(=O)O)cccc21 | N | 215.9 |
| CC(=O)NC(F)(F)n1nc(C(F)=N[OH2+])c2c(C(=O)O)cccc21 | O | 189.7 |

## CC(=O)NC(N)ON=Cc1cc(F)cn1P(C)C

| ion formed | atom | proton affinity (kcal/mol) |
| --- | --- | --- |
| CC(=O)NC(N)O[NH+]=Cc1cc(F)cn1P(C)C | N | 233.1 |
| CC(=O)NC([NH3+])ON=Cc1cc(F)cn1P(C)C | N | 229.9 |
| CC(=O)NC(N)ON=Cc1cc(F)cn1[PH+](C)C | P | 229.8 |
| CC(=[OH+])NC(N)ON=Cc1cc(F)cn1P(C)C | O | 220.2 |

## CC(=O)NC(N)c1ccccc1S

| ion formed | atom | proton affinity (kcal/mol) |
| --- | --- | --- |
| CC(=O)NC([NH3+])c1ccccc1S | N | 228.2 |
| CC(=[OH+])NC(N)c1ccccc1S | O | 225.2 |

## CC(=O)NC(Nc1cccnc1)c1cn[nH]n1

| ion formed | atom | proton affinity (kcal/mol) |
| --- | --- | --- |
| CC(=O)NC(Nc1ccc[nH+]c1)c1cn[nH]n1 | N | 235.7 |
| CC(=O)NC([NH2+]c1cccnc1)c1cn[nH]n1 | N | 222.4 |
| CC(=[OH+])NC(Nc1cccnc1)c1cn[nH]n1 | O | 218.3 |
| CC(=O)NC(Nc1cccnc1)c1c[nH+][nH]n1 | N | 203.0 |

## CC(=O)NC(O)Nc1ccc2n[nH]nc2c1

| ion formed | atom | proton affinity (kcal/mol) |
| --- | --- | --- |
| CC(=O)NC(O)[NH2+]c1ccc2n[nH]nc2c1 | N | 220.5 |
| CC(=[OH+])NC(O)Nc1ccc2n[nH]nc2c1 | O | 217.0 |
| CC(=O)NC(O)Nc1ccc2n[nH][nH+]c2c1 | N | 216.3 |

## CC(=O)NC(O)Oc1nc[nH]n1

| ion formed | atom | proton affinity (kcal/mol) |
| --- | --- | --- |
| CC(=O)NC(O)Oc1n[nH]c[nH+]1 | N | 224.6 |
| CC(=[OH+])NC(O)Oc1nc[nH]n1 | O | 222.9 |
| CC(=O)NC(O)Oc1nc[nH][nH+]1 | N | 219.2 |

## CC(=O)NC(Oc1cc(F)cs1)C(C)C

| ion formed | atom | proton affinity (kcal/mol) |
| --- | --- | --- |
| CC(=[OH+])NC(Oc1cc(F)cs1)C(C)C | O | 210.8 |

## CC(=O)NC(c1c(C#N)c(C)cn1C)C(O)S

| ion formed | atom | proton affinity (kcal/mol) |
| --- | --- | --- |
| CC(=[OH+])NC(c1c(C#N)c(C)cn1C)C(O)S | O | 216.0 |
| CC(=O)NC(c1c(C#[NH+])c(C)cn1C)C(O)S | N | 210.4 |
| CC(=O)NC(c1c(C#N)c(C)cn1C)C(O)[SH2+] | S | 196.9 |

## CC(=O)NC(c1onnc1Br)P(C)C

| ion formed | atom | proton affinity (kcal/mol) |
| --- | --- | --- |
| CC(=O)NC(c1onnc1Br)[PH+](C)C | P | 223.7 |
| CC(=[OH+])NC(c1onnc1Br)P(C)C | O | 209.7 |
| CC(=O)NC(c1on[nH+]c1Br)P(C)C | N | 201.1 |
| CC(=O)NC(c1o[nH+]nc1Br)P(C)C | N | 195.6 |